**Bond strengths (calculated, isolated molecules, 298.15 K, machine-learned potential, ±2 kJ/mol)**

**N#CCNC(=O)NCCl**

bond: radicals formed, bond dissociation enthalpy (kJ/mol)
C-Cl: [CH2]NC(=O)NCC#N + [Cl], 330.2
C-N: [CH2]C#N + [NH]C(=O)NCCl, 339.6
C-H: N#C[CH]NC(=O)NCCl + [H], 357.7
C-N: N#CCNC([NH])=O + [CH2]Cl, 381.5
C-N: N#CCN[C]=O + [NH]CCl, 399.6
C-N: N#CC[NH] + O=[C]NCCl, 400.6
C-H: N#CCNC(=O)N[CH]Cl + [H], 401.2
N-H: N#CC[N]C(=O)NCCl + [H], 433.7
N-H: N#CCNC(=O)[N]CCl + [H], 443.7
C-C: [C]#N + [CH2]NC(=O)NCCl, 462.8

**CS(=O)(=O)c1ccc(-c2ccccc2)cc1**

C-S: [CH3] + O=[S](=O)c1ccc(-c2ccccc2)cc1, 299.8
C-S: C[S](=O)=O + [c]1ccc(-c2ccccc2)cc1, 349.5
C-H: [CH2]S(=O)(=O)c1ccc(-c2ccccc2)cc1 + [H], 435.8
C-H: CS(=O)(=O)c1ccc(-c2[c]cccc2)cc1 + [H], 471.0
C-H: CS(=O)(=O)c1ccc(-c2c[c]ccc2)cc1 + [H], 472.1
C-H: CS(=O)(=O)c1c[c]c(-c2ccccc2)cc1 + [H], 472.7
C-H: CS(=O)(=O)c1ccc(-c2cc[c]cc2)cc1 + [H], 473.2
C-H: CS(=O)(=O)c1[c]cc(-c2ccccc2)cc1 + [H], 478.3
C-C: CS(=O)(=O)c1cc[c]cc1 + [c]1ccccc1, 495.8

**N#Cc1ccc(C2CC2)s1**

C-H: N#Cc1ccc([C]2CC2)s1 + [H], 392.5
C-H: N#Cc1ccc(C2[CH]C2)s1 + [H], 454.0
C-H: N#Cc1c[c]c(C2CC2)s1 + [H], 485.0
C-H: N#Cc1[c]cc(C2CC2)s1 + [H], 488.5
C-C: N#Cc1cc[c]s1 + [CH]1CC1, 494.1
C-C: [C]#N + [c]1ccc(C2CC2)s1, 575.2

**OC(CS)CBr**

C-Br: [CH2]C(O)CS + [Br], 300.3
C-S: [CH2]C(O)CBr + [SH], 317.8
C-C: O[CH]CBr + [CH2]S, 326.7
C-C: O[CH]CS + [CH2]Br, 360.3
S-H: OC(C[S])CBr + [H], 365.3
C-H: O[C](CS)CBr + [H], 378.9
C-O: [OH] + SC[CH]CBr, 389.4
C-H: OC([CH]S)CBr + [H], 399.0
C-H: OC([CH]Br)CS + [H], 416.0
O-H: [O]C(CS)CBr + [H], 454.6

**C1NCC2CCSC2N1**

C-H: C1NCC2CCS[C]2N1 + [H], 373.5
C-H: [CH]1NCC2CCSC2N1 + [H], 380.2
C-H: [CH]1NCNC2SCCC12 + [H], 382.8
C-H: [CH]1CC2CNCNC2S1 + [H], 383.5
N-H: C1[N]CC2CCSC2N1 + [H], 401.4
N-H: C1[N]C2SCCC2CN1 + [H], 405.2
C-H: [CH]1CSC2NCNCC12 + [H], 408.8
C-H: C1NC[C]2CCSC2N1 + [H], 414.3

**C=CC(C=O)C(=O)OC**

C-C: C=C[CH]C(=O)OC + [CH]=O, 258.1
C-C: C=C[CH]C=O + CO[C]=O, 294.1
C-H: C=C[C](C=O)C(=O)OC + [H], 324.9
C-C: [CH]=C + COC(=O)[CH]C=O, 374.0
C-O: C=CC(C=O)C([O])=O + [CH3], 374.8
C-H: C=CC([C]=O)C(=O)OC + [H], 376.7
C-H: [CH2]OC(=O)C(C=C)C=O + [H], 417.2
C-O: C=CC([C]=O)C=O + C[O], 421.3
C-H: C=[C]C(C=O)C(=O)OC + [H], 456.7
C-H: [CH]=CC(C=O)C(=O)OC + [H], 464.0

**C#Cc1cc2ccc(C#N)cc2o1**

C-H: C#Cc1cc2[c]cc(C#N)cc2o1 + [H], 478.1
C-H: C#Cc1cc2c[c]c(C#N)cc2o1 + [H], 481.5
C-H: C#Cc1cc2ccc(C#N)[c]c2o1 + [H], 490.0
C-H: C#Cc1[c]c2ccc(C#N)cc2o1 + [H], 506.9
C-H: [C]#Cc1cc2ccc(C#N)cc2o1 + [H], 537.1
C-C: C#Cc1cc2cc[c]cc2o1 + [C]#N, 559.8
C-C: [C]#C + N#Cc1ccc2c[c]oc2c1, 611.9

**NC1CC(C(=O)O)OC1=O**

C-N: [NH2] + O=C1[CH]CC(C(=O)O)O1, 341.8
C-H: N[C]1CC(C(=O)O)OC1=O + [H], 342.9
C-C: NC1C[CH]OC1=O + O=[C]O, 366.6
C-H: NC1C[C](C(=O)O)OC1=O + [H], 372.2
C-H: NC1[CH]C(C(=O)O)OC1=O + [H], 420.5
N-H: [NH]C1CC(C(=O)O)OC1=O + [H], 421.3
C-O: NC1CC([C]=O)OC1=O + [OH], 458.3
O-H: NC1CC(C([O])=O)OC1=O + [H], 465.6